A distorted molecule, calculated positions (Å) and forces (eV/Å, ±0.009). Atoms in the order of the SMILES, hydrogens last

# CS(=O)(=O)CC(=O)C(=O)CB(O)O

Energy above the relaxed shape: 0.231 eV

atom x y z Fx Fy Fz
C1 2.454 -0.122 1.406 -0.021 -0.026 0.010
S2 2.127 0.690 -0.121 0.007 0.019 0.011
O3 3.351 1.198 -0.650 0.010 -0.005 -0.013
O4 1.013 1.584 0.078 -0.009 0.002 0.010
C5 1.541 -0.613 -1.186 -0.027 0.018 -0.039
C6 0.155 -1.013 -0.736 -0.235 -0.002 0.142
O7 -0.035 -1.838 0.127 0.007 0.004 -0.018
C8 -1.015 -0.277 -1.415 -1.037 0.279 -0.275
O9 -0.784 0.319 -2.444 0.297 0.015 -0.086
C10 -2.395 -0.342 -0.797 3.956 -1.969 3.535
B11 -2.483 0.460 0.614 -0.341 0.005 -0.589
O12 -3.680 0.306 1.242 0.022 0.002 0.086
O13 -1.558 1.273 1.175 0.028 -0.156 -0.028
H14 1.557 -0.637 1.742 0.015 0.009 -0.007
H15 3.280 -0.813 1.265 0.000 0.001 0.000
H16 2.730 0.667 2.101 0.001 0.009 0.009
H17 1.524 -0.170 -2.180 0.001 0.006 -0.007
H18 2.236 -1.447 -1.127 -0.003 -0.012 0.005
H19 -2.527 -1.408 -0.468 -0.207 0.810 -0.379
H20 -3.104 -0.043 -1.437 -2.476 0.995 -2.375
H21 -3.727 0.839 2.039 -0.002 -0.016 0.029
H22 -0.722 1.411 0.714 0.017 0.014 -0.020